**Calculated geometry (gas phase, Å, at the energy minimum)**

COC(Br)(CC(C)=O)OC, C6H11BrO3:

21
C6H11BrO3
C -0.69 -0.68 -2.31
H -0.88 -1.52 -2.97
Br -0.37 1.90 2.12
H 2.62 0.75 -0.11
C 1.99 1.64 -0.16
H -0.12 -0.72 2.83
O -1.74 -2.04 -0.67
H -1.83 1.08 -0.41
O 0.78 -0.41 0.99
H 2.30 2.26 -0.99
H 0.39 -0.55 -2.18
O 0.63 1.29 -0.43
H -2.00 -0.14 0.87
C 0.22 -1.29 1.97
C -1.38 0.19 0.04
C -0.01 0.60 0.54
H -1.07 0.25 -2.74
H 1.03 -1.96 2.26
H 2.06 2.19 0.77
C -1.31 -0.95 -0.97
H -0.60 -1.87 1.54

Rotational constants (GHz): 1.403, 0.634, 0.567

C=C[C@H]1C=CCC[C@H]1C(=C)C, C11H16:

27
C11H16
H -2.31 -0.46 2.01
H 1.06 -2.81 1.52
C -0.49 -1.49 2.12
H 1.07 3.23 -1.64
C -1.31 -0.57 1.60
H 1.01 0.85 1.18
C 1.12 -1.06 0.25
H -1.61 0.78 -1.58
C -1.66 0.02 -0.81
H -0.38 2.85 -0.72
H -2.81 -1.27 -2.00
H -0.83 -2.09 2.96
H 1.14 3.10 0.12
C 0.69 2.68 -0.78
C 1.60 0.72 -1.99
C 0.60 0.37 0.28
H 1.82 -0.33 -2.10
C -0.94 0.35 0.48
C 1.01 1.22 -0.90
H 0.60 -1.62 -0.53
H -2.39 -1.90 -0.31
H -1.24 1.36 0.76
H 1.87 1.37 -2.81
C 0.89 -1.74 1.60
C -2.32 -1.11 -1.05
H 2.19 -1.07 0.01
H 1.62 -1.37 2.33

Rotational constants (GHz): 1.512, 0.932, 0.766

Cc1ccc([C@H](C[S@](C)=O)N=O)cc1, C10H13NO2S:

27
C10H13NO2S
C 0.06 -1.29 3.93
H -1.87 2.49 -3.86
H -0.11 3.11 -1.33
H -2.35 3.32 -2.38
C -0.24 2.04 -1.34
C -1.44 0.09 -2.05
O 3.49 -1.57 -0.69
C 1.45 -1.03 0.13
C -2.24 2.34 -2.84
H 1.30 -2.08 -0.12
H 0.39 -0.30 4.24
H 2.05 -1.50 2.15
H -2.25 -0.36 -2.60
C 0.50 -0.15 -0.64
O -0.52 -2.69 1.77
H -0.67 -1.79 -1.35
H 1.46 1.69 -0.09
N 2.85 -0.65 -0.24
H -0.85 -1.56 4.45
C -1.30 1.48 -2.06
H 0.83 -2.04 4.12
H 1.54 0.19 1.92
C 0.65 1.24 -0.63
H -3.22 1.89 -2.91
S -0.32 -1.28 2.18
C -0.55 -0.72 -1.36
C 1.35 -0.84 1.64

Rotational constants (GHz): 0.838, 0.397, 0.319

Cc1ccc([C@H](C[S@@](C)=O)N=O)cc1, C10H13NO2S:

27
C10H13NO2S
H 1.68 -0.30 -1.65
C 0.28 -0.93 2.38
H -0.08 -0.43 -1.98
H -2.88 0.26 2.39
H -1.36 -0.79 4.93
C -1.53 -1.42 4.06
C 0.44 1.23 -0.74
H 0.94 -1.59 2.94
H -1.02 -2.36 4.23
O -0.42 1.67 -3.72
C 0.76 -0.29 1.24
H 2.08 -0.83 -4.15
C 1.14 -0.35 -4.42
S 0.93 1.13 -3.42
C 0.76 0.25 -1.85
H 0.29 -1.01 -4.26
C -1.85 0.10 2.07
C -1.03 -0.75 2.81
N 1.62 2.08 -0.31
O 2.68 1.71 -0.76
H -0.30 1.96 -1.08
C -0.07 0.56 0.51
H 1.79 -0.44 0.93
H -2.03 1.41 0.38
H -2.60 -1.61 3.99
H 1.17 -0.02 -5.46
C -1.38 0.75 0.94

Rotational constants (GHz): 1.353, 0.286, 0.270

C=C[C@H](OC/C=C/OC(F)(F)F)N(C)C, C9H14F3NO2:

29
C9H14F3NO2
C -1.22 -1.93 2.33
C -1.23 -0.62 2.56
C -0.43 -1.00 -1.70
C 0.52 -0.43 -5.05
H 1.22 -0.58 3.34
H 2.24 0.86 3.41
H -0.10 -2.02 -1.55
H -0.71 -2.34 1.47
H -1.36 0.72 -0.86
C 1.58 0.28 2.78
H -1.73 -0.22 3.43
C 0.91 2.28 1.64
H -1.33 1.15 1.39
C -1.03 -0.27 -0.55
O 0.25 -1.14 -3.94
F -0.58 0.16 -5.55
O -0.06 -0.17 0.47
C -0.57 0.41 1.67
H 2.15 -0.08 1.91
H 1.58 2.86 2.27
H -1.71 -2.62 3.00
H -0.57 0.60 -3.10
C -0.28 -0.42 -2.88
F 1.40 0.55 -4.82
H 1.45 2.01 0.72
H -1.91 -0.82 -0.18
F 1.01 -1.25 -5.95
H 0.06 2.90 1.37
N 0.45 1.12 2.38

Rotational constants (GHz): 1.236, 0.197, 0.183